## Enthalpies of isomers of C5H10ClOP (calculated, isolated molecules, 298.15 K, from a machine-learned potential, ±1.5 kJ/mol)

isomer	relative enthalpy (kJ/mol)
CP(C)C[C@@H](Cl)C=O	116
CP(C)[C@@H](C=O)CCl	111
CP(C)(=O)/C=C/CCl	0
CP(C)CC(=O)CCl	93
CP(C)[C@@H](Cl)CC=O	111
CP(C)/C=C/[C@@H](O)Cl	145
CP(C)CO/C=C\Cl	201